Bond lengths and angles, calculated (gas phase, atoms numbered as in the SMILES, hydrogens last)

CC(=O)N/C(C)=C/C(=O)O:

bond	length (Å)
C1-C2	1.510
C2=O3	1.210
C2-N4	1.382
N4-C5	1.394
C5-C6	1.503
C5=C7	1.349
C7-C8	1.460
C8=O9	1.212
C8-O10	1.354

angle	value (degrees)
C1-C2-O3	122.9
C1-C2-N4	113.4
O3-C2-N4	123.7
C2-N4-C5	129.3
N4-C5-C6	112.8
N4-C5-C7	122.7
C6-C5-C7	124.5
C5-C7-C8	121.6
C7-C8-O9	127.9
C7-C8-O10	110.8
O9-C8-O10	121.3

C(=N/O/C=N/[C@H]1OCN[C@@H]2CCC[C@H]21)/c1ncn[nH]1:

bond	length (Å)
C1=N2	1.280
N2-O3	1.406
O3-C4	1.366
C4=N5	1.252
N5-C6	1.455
C6-O7	1.415
O7-C8	1.437
C8-N9	1.439
N9-C10	1.454
C10-C11	1.519
C11-C12	1.550
C12-C13	1.554
C13-C14	1.521
C1-C15	1.451
C15:N16	1.327
N16:C17	1.353
C17:N18	1.326
N18:N19	1.341
C14-C6	1.519
N19:C15	1.348
C14-C10	1.525

angle	value (degrees)
N2-C1-C15	129.3
C1-N2-O3	110.7
N2-O3-C4	110.3
O3-C4-N5	118.2
C4-N5-C6	115.7
N5-C6-O7	109.8
N5-C6-C14	110.5
O7-C6-C14	108.9
C6-O7-C8	114.0
O7-C8-N9	114.8
C8-N9-C10	108.3
N9-C10-C11	117.6
N9-C10-C14	112.6
C11-C10-C14	102.5

C(=N/O/C=N\[C@H]1OCN[C@H]2CCC[C@H]12)/c1ncn[nH]1:

bond	length (Å)
C1=N2	1.282
N2-O3	1.404
O3-C4	1.364
C4=N5	1.257
N5-C6	1.439
C6-O7	1.439
O7-C8	1.446
C8-N9	1.432
N9-C10	1.450
C10-C11	1.518
C11-C12	1.550
C12-C13	1.555
C13-C14	1.521
C1-C15	1.454
C15:N16	1.330
N16:C17	1.351
C17:N18	1.328
N18:N19	1.341
C14-C6	1.516
N19:C15	1.346
C14-C10	1.529

angle	value (degrees)
N2-C1-C15	127.9
C1-N2-O3	108.8
N2-O3-C4	112.7
O3-C4-N5	123.2
C4-N5-C6	122.5
N5-C6-O7	112.7
N5-C6-C14	113.2
O7-C6-C14	107.4
C6-O7-C8	111.3
O7-C8-N9	114.3
C8-N9-C10	109.1
N9-C10-C11	118.2
N9-C10-C14	113.9
C11-C10-C14	102.5

CCOCc1ccc(N(O)[Si](C)(C)C)cn1:

bond	length (Å)
C1-C2	1.509
C2-O3	1.413
O3-C4	1.407
C4-C5	1.502
C5:C6	1.389
C6:C7	1.389
C7:C8	1.392
C8-N9	1.411
N9-O10	1.445
N9-Si11	1.772
Si11-C12	1.857
Si11-C13	1.860
Si11-C14	1.861
C8:C15	1.399
C15:N16	1.330
N16:C5	1.337

angle	value (degrees)
C1-C2-O3	108.4
C2-O3-C4	111.6
O3-C4-C5	110.2
C4-C5-C6	122.6
C4-C5-N16	114.9
C6-C5-N16	122.5
C5-C6-C7	119.2
C6-C7-C8	118.8
C7-C8-N9	123.7
C7-C8-C15	117.7
N9-C8-C15	118.6
C8-N9-O10	110.6
C8-N9-Si11	122.2
O10-N9-Si11	105.4

O=C(O)[C@H]1CC[C@H](OC(F)(F)F)C1=O:

bond	length (Å)
O1=C2	1.203
C2-O3	1.341
C2-C4	1.505
C4-C5	1.530
C5-C6	1.533
C6-C7	1.519
C7-O8	1.421
O8-C9	1.341
C9-F10	1.335
C9-F11	1.317
C9-F12	1.341
C7-C13	1.530
C13=O14	1.197
C13-C4	1.538

angle	value (degrees)
O1-C2-O3	123.6
O1-C2-C4	124.4
O3-C2-C4	111.9
C2-C4-C5	114.7
C2-C4-C13	110.0
C5-C4-C13	104.2
C4-C5-C6	104.4
C5-C6-C7	102.4
C6-C7-O8	115.5
C6-C7-C13	104.0
O8-C7-C13	108.9
C7-O8-C9	115.4
O8-C9-F10	112.5
O8-C9-F11	108.3

O=C(O)[C@H]1CC[C@@H](OC(F)(F)F)C1=O:

bond	length (Å)
O1=C2	1.197
C2-O3	1.336
C2-C4	1.534
C4-C5	1.530
C5-C6	1.535
C6-C7	1.522
C7-O8	1.419
O8-C9	1.342
C9-F10	1.315
C9-F11	1.336
C9-F12	1.339
C7-C13	1.522
C13=O14	1.206
C13-C4	1.520

angle	value (degrees)
O1-C2-O3	122.2
O1-C2-C4	122.7
O3-C2-C4	115.0
C2-C4-C5	113.6
C2-C4-C13	111.0
C5-C4-C13	104.9
C4-C5-C6	104.4
C5-C6-C7	102.6
C6-C7-O8	115.6
C6-C7-C13	102.9
O8-C7-C13	109.3
C7-O8-C9	115.4
O8-C9-F10	108.3
O8-C9-F11	112.3